Conformers, calculated (gas phase, atoms numbered as in the SMILES, hydrogens last, ±0.1 kcal/mol)

CC(=O)[C@@]1(C)CS[C@@H](C)[C@@]1(C=O)OCCO

{"conformer": "1", "shape": "C1-C2-C4-C5 70°; C8-C10-C11-O12 -43°; C8-C10-O13-C14 64°; C10-O13-C14-C15 -165°; O13-C14-C15-O16 63°", "energy_above_the_lowest_kcal_per_mol": 0.00}
{"conformer": "2", "shape": "C1-C2-C4-C5 48°; C8-C10-C11-O12 -42°; C8-C10-O13-C14 61°; C10-O13-C14-C15 -162°; O13-C14-C15-O16 63°", "energy_above_the_lowest_kcal_per_mol": 0.43}
{"conformer": "3", "shape": "C1-C2-C4-C5 -93°; C8-C10-C11-O12 -35°; C8-C10-O13-C14 -94°; C10-O13-C14-C15 153°; O13-C14-C15-O16 175°", "energy_above_the_lowest_kcal_per_mol": 1.54}
{"conformer": "4", "shape": "C1-C2-C4-C5 72°; C8-C10-C11-O12 119°; C8-C10-O13-C14 63°; C10-O13-C14-C15 -164°; O13-C14-C15-O16 60°", "energy_above_the_lowest_kcal_per_mol": 1.82}
{"conformer": "5", "shape": "C1-C2-C4-C5 75°; C8-C10-C11-O12 128°; C8-C10-O13-C14 -85°; C10-O13-C14-C15 154°; O13-C14-C15-O16 61°", "energy_above_the_lowest_kcal_per_mol": 2.42}

CC(=O)[C@@]1(C)CS[C@@H](C)[C@]1(C=O)OCCO

{"conformer": "1", "shape": "C1-C2-C4-C5 -61°; C8-C10-C11-O12 54°; C8-C10-O13-C14 70°; C10-O13-C14-C15 136°; O13-C14-C15-O16 -63°; hydrogen bond O16-H···O3 2.26 Å", "energy_above_the_lowest_kcal_per_mol": 0.00}
{"conformer": "2", "shape": "C1-C2-C4-C5 65°; C8-C10-C11-O12 -135°; C8-C10-O13-C14 62°; C10-O13-C14-C15 153°; O13-C14-C15-O16 175°", "energy_above_the_lowest_kcal_per_mol": 2.78}
{"conformer": "3", "shape": "C1-C2-C4-C5 30°; C8-C10-C11-O12 30°; C8-C10-O13-C14 60°; C10-O13-C14-C15 160°; O13-C14-C15-O16 -64°", "energy_above_the_lowest_kcal_per_mol": 2.86}
{"conformer": "4", "shape": "C1-C2-C4-C5 -81°; C8-C10-C11-O12 -156°; C8-C10-O13-C14 76°; C10-O13-C14-C15 -153°; O13-C14-C15-O16 -177°", "energy_above_the_lowest_kcal_per_mol": 3.05}
{"conformer": "5", "shape": "C1-C2-C4-C5 -76°; C8-C10-C11-O12 87°; C8-C10-O13-C14 171°; C10-O13-C14-C15 -165°; O13-C14-C15-O16 180°", "energy_above_the_lowest_kcal_per_mol": 3.47}

CC(=O)[C@@]1(C)CS[C@H](C)[C@@]1(C=O)OCCO

{"conformer": "1", "shape": "C1-C2-C4-C5 76°; C8-C10-C11-O12 117°; C8-C10-O13-C14 -62°; C10-O13-C14-C15 126°; O13-C14-C15-O16 -70°", "energy_above_the_lowest_kcal_per_mol": 0.00}
{"conformer": "2", "shape": "C1-C2-C4-C5 52°; C8-C10-C11-O12 132°; C8-C10-O13-C14 -57°; C10-O13-C14-C15 178°; O13-C14-C15-O16 -61°", "energy_above_the_lowest_kcal_per_mol": 0.71}
{"conformer": "3", "shape": "C1-C2-C4-C5 21°; C8-C10-C11-O12 135°; C8-C10-O13-C14 -39°; C10-O13-C14-C15 -77°; O13-C14-C15-O16 -58°; hydrogen bond O16-H···O12 2.02 Å", "energy_above_the_lowest_kcal_per_mol": 1.40}
{"conformer": "4", "shape": "C1-C2-C4-C5 -31°; C8-C10-C11-O12 133°; C8-C10-O13-C14 -53°; C10-O13-C14-C15 -150°; O13-C14-C15-O16 71°; hydrogen bond O16-H···O12 2.11 Å", "energy_above_the_lowest_kcal_per_mol": 2.71}

CC(=O)[C@@]1(C)CS[C@H](C)[C@]1(C=O)OCCO

{"conformer": "1", "shape": "C1-C2-C4-C5 -79°; C8-C10-C11-O12 -169°; C8-C10-O13-C14 95°; C10-O13-C14-C15 -162°; O13-C14-C15-O16 72°", "energy_above_the_lowest_kcal_per_mol": 0.00}
{"conformer": "2", "shape": "C1-C2-C4-C5 64°; C8-C10-C11-O12 -147°; C8-C10-O13-C14 69°; C10-O13-C14-C15 -165°; O13-C14-C15-O16 63°", "energy_above_the_lowest_kcal_per_mol": 0.18}
{"conformer": "3", "shape": "C1-C2-C4-C5 -78°; C8-C10-C11-O12 -169°; C8-C10-O13-C14 94°; C10-O13-C14-C15 -158°; O13-C14-C15-O16 -178°", "energy_above_the_lowest_kcal_per_mol": 0.85}
{"conformer": "4", "shape": "C1-C2-C4-C5 63°; C8-C10-C11-O12 -145°; C8-C10-O13-C14 69°; C10-O13-C14-C15 -158°; O13-C14-C15-O16 -179°", "energy_above_the_lowest_kcal_per_mol": 2.37}
{"conformer": "5", "shape": "C1-C2-C4-C5 -104°; C8-C10-C11-O12 107°; C8-C10-O13-C14 156°; C10-O13-C14-C15 -135°; O13-C14-C15-O16 70°", "energy_above_the_lowest_kcal_per_mol": 3.22}

CC(=O)[C@@]1(C)NCC[C@@H](F)N1

{"conformer": "1", "shape": "C1-C2-C4-C5 80°; hydrogen bond N6-H···O3 2.16 Å", "energy_above_the_lowest_kcal_per_mol": 0.00}
{"conformer": "2", "shape": "C1-C2-C4-C5 -109°", "energy_above_the_lowest_kcal_per_mol": 0.42}
{"conformer": "3", "shape": "C1-C2-C4-C5 36°; C2 on C4 equatorial; C5 on C4 axial; F10 on C9 equatorial", "energy_above_the_lowest_kcal_per_mol": 0.96}
{"conformer": "4", "shape": "C1-C2-C4-C5 107°", "energy_above_the_lowest_kcal_per_mol": 3.19}
{"conformer": "5", "shape": "C1-C2-C4-C5 -48°; C2 on C4 equatorial; C5 on C4 axial; F10 on C9 equatorial", "energy_above_the_lowest_kcal_per_mol": 3.74}

CC(=O)[C@@]1(C)SC[C@@H]([C@@H](C)CN)[C@@H]1NC(=O)c1cnns1

{"conformer": "1", "shape": "C1-C2-C4-C5 -20°; C7-C8-C9-C10 92°; C8-C9-C11-N12 -68°; C9-C11-N12-H37 -75°; C8-C13-N14-C15 170°; hydrogen bond N14-H···N12 1.94 Å", "energy_above_the_lowest_kcal_per_mol": 0.00}
{"conformer": "2", "shape": "C1-C2-C4-C5 -40°; C7-C8-C9-C10 -177°; C8-C9-C11-N12 176°; C9-C11-N12-H37 61°; C8-C13-N14-C15 142°", "energy_above_the_lowest_kcal_per_mol": 3.13}
{"conformer": "3", "shape": "C1-C2-C4-C5 172°; C7-C8-C9-C10 -49°; C8-C9-C11-N12 -61°; C9-C11-N12-H37 -74°; C8-C13-N14-C15 132°", "energy_above_the_lowest_kcal_per_mol": 3.53}
{"conformer": "4", "shape": "C1-C2-C4-C5 170°; C7-C8-C9-C10 -83°; C8-C9-C11-N12 57°; C9-C11-N12-H37 -76°; C8-C13-N14-C15 113°; hydrogen bond N12-H···O16 2.29 Å", "energy_above_the_lowest_kcal_per_mol": 5.30}
{"conformer": "5", "shape": "C1-C2-C4-C5 -168°; C7-C8-C9-C10 -49°; C8-C9-C11-N12 -63°; C9-C11-N12-H37 92°; C8-C13-N14-C15 140°", "energy_above_the_lowest_kcal_per_mol": 5.60}